Geometry and vibrations (calculated, gas phase, Å, at the energy minimum)

**C#C/C=C/CC1CCC1, C9H12**

Frequencies (harmonic, cm-1): 47, 72, 102, 148, 177, 223, 334, 383, 406, 460, 568, 614, 627, 654, 762, 787, 828, 884, 910, 938, 965, 979, 983, 1010, 1054, 1068, 1129, 1162, 1201, 1216, 1256, 1261, 1266, 1274, 1286, 1313, 1330, 1342, 1393, 1481, 1485, 1491, 1518, 1684, 2158, 3016, 3041, 3050, 3054, 3068, 3069, 3113, 3118, 3132, 3152, 3161, 3464
Zero-point energy: 476.5 kJ/mol
Entropy at 298.15 K (vibrations below 60 cm^-1 counted as 60): 403.8 J/(mol K)
Rotational constants (GHz): 4.976, 0.646, 0.600

21
C#C/C=C/CC1CCC1
H -3.911 -1.403 -4.036
C 1.089 0.084 0.368
H -0.528 -0.993 1.273
C 1.867 0.477 1.643
C -2.700 -1.233 -2.125
H 2.889 0.119 1.751
C 0.152 -1.111 0.425
H -2.535 -0.915 -0.010
H 1.299 0.209 2.535
H 0.338 1.999 -0.595
H 0.739 -2.017 0.603
H 1.781 -0.022 -0.471
C -1.964 -1.120 -0.909
C 1.644 1.958 1.265
C -0.634 -1.259 -0.835
C -3.348 -1.323 -3.140
H -0.470 1.509 0.905
H 2.473 2.342 0.673
C 0.476 1.502 0.362
H -0.081 -1.461 -1.747
H 1.425 2.660 2.066

**C#C/C=C\CCC, C7H10**

Frequencies (harmonic, cm-1): 30, 98, 152, 188, 259, 312, 367, 392, 546, 618, 649, 662, 751, 780, 870, 907, 925, 987, 998, 1081, 1103, 1150, 1238, 1276, 1294, 1358, 1378, 1419, 1431, 1488, 1497, 1507, 1513, 1671, 2156, 3030, 3035, 3039, 3073, 3090, 3114, 3119, 3152, 3182, 3464
Zero-point energy: 384.9 kJ/mol
Entropy at 298.15 K (vibrations below 60 cm^-1 counted as 60): 370.8 J/(mol K)
Rotational constants (GHz): 4.209, 1.601, 1.376

17
C#C/C=C\CCC
H 3.244 0.967 2.236
H -0.843 1.566 -0.669
C 0.521 -0.821 -1.002
C 2.800 0.623 1.336
C -1.498 1.205 0.122
C -0.407 -1.088 0.136
C 2.294 0.225 0.313
H 0.182 -1.116 -1.989
H -2.191 -0.537 -0.938
H 0.086 -0.842 1.078
C -1.713 -0.297 0.014
H -1.033 1.461 1.074
H -2.396 -0.629 0.797
C 1.722 -0.230 -0.912
H -2.442 1.744 0.051
H 2.311 -0.075 -1.805
H -0.637 -2.156 0.157